**Computed reaction enthalpies from bond strengths (gas phase, 298.15 K, bond dissociation enthalpies in kJ/mol, from a machine-learned potential, ±1.9 kJ/mol)**

C#CCC(N)CBr + C -> C#CCC(N)CC + Br
Broken: C-Br in C#CCC(N)CBr 301.4, C-H in C 438.0
Formed: C-C in C#CCC(N)CC 376.7, Br-H in Br 364.7
ΔH = 739.4 - 741.4 = -2.0 kJ/mol